# Electron affinities of radicals (computed, gas phase, 298.15 K, from a machine-learned potential, ±2 kJ/mol)

radical: anion | electron affinity (kJ/mol)
- [C]#Cc1ccc2ccoc2c1: [C-]#Cc1ccc2ccoc2c1 | 305.4
- C=Cc1cc2ccc(C([O])=O)cc2o1: C=Cc1cc2ccc(C(=O)[O-])cc2o1 | 353.3